Computed reaction energies (isolated molecules, 298.15 K, ±0.6 kcal/mol):

{"reaction": "C#CCC=CC=CC#CC + hydrogen chloride, Cl -> C#CCCC(Cl)C=CC#CC", "type": "addition of hydrogen chloride to the C=C bond", "heat_of_reaction_kcal_per_mol": -10.8, "delta_g_kcal_per_mol": -0.3, "log10_k": 0.2}
{"reaction": "C#CCC=CC=CC(C)C + bromine, BrBr -> C#CCC(Br)C(Br)C=CC(C)C", "type": "addition of bromine to the C=C bond", "heat_of_reaction_kcal_per_mol": -25.0, "delta_g_kcal_per_mol": -12.7, "log10_k": 9.3}
{"reaction": "C#CCC=CC=CCOC + hydrogen, [H][H] -> C#CCCCC=CCOC", "type": "hydrogenation of the C=C bond", "heat_of_reaction_kcal_per_mol": -24.9, "delta_g_kcal_per_mol": -16.3, "log10_k": 11.9}
{"reaction": "C#CCC=CC=CN + water, O -> C#CCC=CC(O)CN", "type": "addition of water to the C=C bond", "heat_of_reaction_kcal_per_mol": -3.3, "delta_g_kcal_per_mol": 8.5, "log10_k": -6.2}